## Geometry, calculated (isolated molecules, Å, at the energy minimum)

20
C6H7N3O3S
C 1.64 0.89 -2.39
O 2.65 0.32 -2.76
H 1.42 -1.35 1.68
S -1.28 -0.82 2.54
C 0.94 -0.75 0.92
H 1.63 2.29 -3.84
H 2.63 -0.59 -0.42
C -0.39 -0.36 1.07
H -3.41 -1.10 1.95
H 0.45 2.55 -2.63
O -1.73 0.39 3.14
H -1.01 1.32 -1.62
C -0.43 0.76 -0.90
H -2.63 -2.56 2.34
O -0.47 -1.75 3.24
N 1.09 1.93 -3.07
N -1.07 0.36 0.19
C 0.91 0.45 -1.15
N -2.55 -1.64 1.94
C 1.60 -0.33 -0.23
SMILES: NC(=O)c1ccc(S(N)(=O)=O)nc1